Electron affinities of radicals (calculated, gas phase, 298.15 K, from a machine-learned potential, ±0.5 kcal/mol)

radical,anion,electron affinity (kcal/mol)
[NH]c1cc[nH]c(=O)c1,[NH-]c1cc[nH]c(=O)c1,54.2
NC1=CC(=O)[N]C=C1,Nc1cc[n-]c(=O)c1,60.7
O=c1cc([S])cc[nH]1,O=c1cc([S-])cc[nH]1,67.8
O=C1C=C(S)C=C[N]1,O=c1cc(S)cc[n-]1,67.9
O=C1C=CC=C[N]1,O=c1cccc[n-]1,62.4
[C]#Cc1cc(=O)cco1,[C-]#Cc1cc(=O)cco1,91.4